Vibrations, calculated (isolated molecules, harmonic)

NCC(CN)C(N)=O, C4H11N3O

Vibrational wavenumbers, cm⁻¹: 56, 142, 143, 218, 264, 289, 304, 329, 393, 408, 476, 531, 639, 700, 765, 800, 867, 910, 919, 962, 1036, 1066, 1083, 1134, 1147, 1179, 1214, 1291, 1317, 1328, 1366, 1407, 1426, 1438, 1503, 1516, 1624, 1652, 1657, 1745, 3012, 3018, 3029, 3075, 3113, 3488, 3500, 3504, 3585, 3591, 3693
Zero-point energy: 442 kJ/mol
Entropy at 298.15 K (vibrations below 60 cm^-1 counted as 60): 384.7 J/(mol K)
Rotational constants (GHz): 2.424, 1.863, 1.190

NCC(CN)CN, C4H13N3

Vibrational wavenumbers, cm⁻¹: 72, 130, 152, 228, 258, 275, 290, 344, 376, 395, 514, 652, 775, 858, 876, 885, 943, 952, 1011, 1018, 1055, 1090, 1113, 1133, 1186, 1211, 1240, 1293, 1319, 1341, 1379, 1394, 1422, 1434, 1447, 1505, 1524, 1529, 1652, 1659, 1661, 2965, 2991, 3001, 3021, 3043, 3066, 3109, 3485, 3494, 3498, 3576, 3583, 3588
Zero-point energy: 491 kJ/mol
Entropy at 298.15 K (vibrations below 60 cm^-1 counted as 60): 376.1 J/(mol K)
Rotational constants (GHz): 3.098, 2.064, 1.615

NCC(CN)CO, C4H12N2O

Vibrational wavenumbers, cm⁻¹: 80, 125, 175, 236, 268, 289, 322, 352, 389, 528, 658, 716, 782, 868, 889, 932, 955, 997, 1023, 1062, 1091, 1118, 1130, 1186, 1231, 1262, 1296, 1330, 1364, 1388, 1388, 1422, 1443, 1494, 1505, 1525, 1531, 1657, 1661, 2987, 2995, 3010, 3033, 3062, 3077, 3096, 3495, 3497, 3582, 3583, 3622
Zero-point energy: 459 kJ/mol
Entropy at 298.15 K (vibrations below 60 cm^-1 counted as 60): 368.4 J/(mol K)
Rotational constants (GHz): 3.232, 2.085, 1.651

NCC(CN)Cc1ccc(C(F)(F)F)cc1, C11H15F3N2

Vibrational wavenumbers, cm⁻¹: 7, 30, 38, 43, 77, 124, 138, 186, 212, 233, 238, 291, 294, 318, 344, 375, 405, 411, 418, 486, 539, 579, 585, 607, 642, 646, 748, 769, 805, 833, 845, 858, 864, 873, 913, 960, 977, 993, 1019, 1023, 1038, 1071, 1090, 1101, 1116, 1133, 1173, 1184, 1204, 1204, 1214, 1231, 1241, 1301, 1322, 1335, 1340, 1356, 1359, 1384, 1394, 1421, 1439, 1449, 1492, 1507, 1526, 1560, 1628, 1659, 1661, 1668, 2986, 3002, 3029, 3036, 3068, 3082, 3096, 3175, 3181, 3208, 3208, 3498, 3499, 3584, 3584
Zero-point energy: 669 kJ/mol
Entropy at 298.15 K (vibrations below 60 cm^-1 counted as 60): 530.3 J/(mol K)
Rotational constants (GHz): 1.401, 0.199, 0.192

NCC(CN)Cc1ccc([N+](=O)[O-])cc1, C10H15N3O2

Vibrational wavenumbers, cm⁻¹: 28, 36, 53, 60, 105, 122, 156, 178, 221, 238, 247, 274, 313, 358, 367, 408, 419, 452, 519, 529, 604, 641, 658, 710, 760, 809, 822, 840, 847, 854, 872, 884, 916, 959, 976, 986, 999, 1031, 1036, 1074, 1106, 1120, 1129, 1134, 1164, 1196, 1205, 1233, 1243, 1315, 1320, 1331, 1338, 1354, 1371, 1386, 1396, 1425, 1431, 1449, 1500, 1513, 1520, 1534, 1580, 1648, 1653, 1661, 1664, 2969, 2983, 3003, 3061, 3064, 3082, 3115, 3180, 3188, 3232, 3233, 3508, 3509, 3592, 3596
Zero-point energy: 661 kJ/mol
Entropy at 298.15 K (vibrations below 60 cm^-1 counted as 60): 513.2 J/(mol K)
Rotational constants (GHz): 1.414, 0.260, 0.234

NCC(CN)Cc1ccco1, C8H14N2O

Vibrational wavenumbers, cm⁻¹: 34, 52, 80, 105, 155, 222, 241, 288, 304, 314, 342, 349, 506, 582, 611, 659, 736, 747, 804, 823, 849, 866, 875, 899, 904, 948, 959, 1018, 1021, 1027, 1072, 1098, 1107, 1126, 1174, 1188, 1211, 1230, 1246, 1282, 1306, 1324, 1346, 1387, 1395, 1420, 1426, 1440, 1477, 1506, 1526, 1553, 1645, 1658, 1660, 2989, 3015, 3028, 3035, 3070, 3078, 3103, 3256, 3267, 3291, 3499, 3501, 3585, 3589
Zero-point energy: 577 kJ/mol
Entropy at 298.15 K (vibrations below 60 cm^-1 counted as 60): 440.9 J/(mol K)
Rotational constants (GHz): 2.406, 0.584, 0.525